## Conformers (computed, gas phase, atoms numbered as in the SMILES, hydrogens last, ±0.004 eV)

### CO[C@H](Br)CSC

| conformer | shape | ΔE (eV) |
| --- | --- | --- |
| 1 | C1-O2-C3-Br4 -71°; O2-C3-C5-S6 -70°; C3-C5-S6-C7 83° | 0.000 |
| 2 | C1-O2-C3-Br4 -74°; O2-C3-C5-S6 -73°; C3-C5-S6-C7 -82° | 0.053 |
| 3 | C1-O2-C3-Br4 -69°; O2-C3-C5-S6 -168°; C3-C5-S6-C7 -99° | 0.081 |
| 4 | C1-O2-C3-Br4 -69°; O2-C3-C5-S6 -172°; C3-C5-S6-C7 75° | 0.106 |
| 5 | C1-O2-C3-Br4 73°; O2-C3-C5-S6 -53°; C3-C5-S6-C7 -63° | 0.112 |

### O=C(/C=C(/O)c1ccncc1)CCF

| conformer | shape | ΔE (eV) |
| --- | --- | --- |
| 1 | O1-C2-C3-C4 -1°; C3-C4-O5-H16 -173°; C3-C4-C6-C7 -127°; O1-C2-C12-C13 -1°; C2-C12-C13-F14 180° | 0.000 |
| 2 | O1-C2-C3-C4 -151°; C3-C4-O5-H16 6°; C3-C4-C6-C7 40°; O1-C2-C12-C13 37°; C2-C12-C13-F14 71° | 0.014 |
| 3 | O1-C2-C3-C4 3°; C3-C4-O5-H16 5°; C3-C4-C6-C7 46°; O1-C2-C12-C13 3°; C2-C12-C13-F14 -180° | 0.018 |
| 4 | O1-C2-C3-C4 -5°; C3-C4-O5-H16 -6°; C3-C4-C6-C7 140°; O1-C2-C12-C13 -90°; C2-C12-C13-F14 -68° | 0.034 |

### CC[C@]1(C(N)=O)C[C@H]2NCCC[C@]21Sc1ccccc1NN

| conformer | shape | ΔE (eV) |
| --- | --- | --- |
| 1 | C1-C2-C3-C4 66°; C2-C3-C4-N5 -151°; C3-C4-N5-H28 -170°; C12-C13-S14-C15 -144°; C13-S14-C15-C16 -100°; hydrogen bond N5-H···N9 2.05 Å | 0.000 |
| 2 | C1-C2-C3-C4 63°; C2-C3-C4-N5 58°; C3-C4-N5-H28 16°; C12-C13-S14-C15 16°; C13-S14-C15-C16 -110°; hydrogen bond N9-H···O6 2.26 Å | 0.023 |
| 3 | C1-C2-C3-C4 60°; C2-C3-C4-N5 -116°; C3-C4-N5-H28 13°; C12-C13-S14-C15 37°; C13-S14-C15-C16 58° | 0.047 |
| 4 | C1-C2-C3-C4 59°; C2-C3-C4-N5 -113°; C3-C4-N5-H28 5°; C12-C13-S14-C15 -99°; C13-S14-C15-C16 103° | 0.085 |
| 5 | C1-C2-C3-C4 -65°; C2-C3-C4-N5 -100°; C3-C4-N5-H28 165°; C12-C13-S14-C15 -71°; C13-S14-C15-C16 87° | 0.086 |

### CC[C@]1(C(N)=O)C[C@H]2NCCC[C@@]21Sc1ccccc1NN

| conformer | shape | ΔE (eV) |
| --- | --- | --- |
| 1 | C1-C2-C3-C4 60°; C2-C3-C4-N5 -111°; C3-C4-N5-H28 -9°; C12-C13-S14-C15 -11°; C13-S14-C15-C16 119°; C7 on C8 equatorial; S14 on C13 axial; C3 on C13 equatorial; hydrogen bond N21-H···O6 1.91 Å | 0.000 |
| 2 | C1-C2-C3-C4 58°; C2-C3-C4-N5 -106°; C3-C4-N5-H28 -171°; C12-C13-S14-C15 -151°; C13-S14-C15-C16 -89°; C7 on C8 equatorial; S14 on C13 axial; C3 on C13 equatorial | 0.083 |
| 3 | C1-C2-C3-C4 61°; C2-C3-C4-N5 -111°; C3-C4-N5-H28 -178°; C12-C13-S14-C15 -7°; C13-S14-C15-C16 116°; hydrogen bond N21-H···O6 1.95 Å | 0.188 |
| 4 | C1-C2-C3-C4 55°; C2-C3-C4-N5 68°; C3-C4-N5-H28 25°; C12-C13-S14-C15 140°; C13-S14-C15-C16 -82°; C7 on C8 equatorial; S14 on C13 axial; C3 on C13 equatorial; hydrogen bond N22-H···O6 2.18 Å | 0.207 |
| 5 | C1-C2-C3-C4 60°; C2-C3-C4-N5 -110°; C3-C4-N5-H28 -16°; C12-C13-S14-C15 163°; C13-S14-C15-C16 -72°; C7 on C8 equatorial; S14 on C13 axial; C3 on C13 equatorial | 0.212 |

### CC[C@]1(C(N)=O)C[C@@H]2NCCC[C@]21Sc1ccccc1NN

| conformer | shape | ΔE (eV) |
| --- | --- | --- |
| 1 | C1-C2-C3-C4 65°; C2-C3-C4-N5 60°; C3-C4-N5-H28 173°; C12-C13-S14-C15 26°; C13-S14-C15-C16 -122°; C7 on C8 equatorial; S14 on C13 axial; C3 on C13 equatorial | 0.000 |
| 2 | C1-C2-C3-C4 70°; C2-C3-C4-N5 -121°; C3-C4-N5-H28 177°; C12-C13-S14-C15 22°; C13-S14-C15-C16 -121°; C7 on C8 equatorial; S14 on C13 axial; C3 on C13 equatorial | 0.120 |
| 3 | C1-C2-C3-C4 58°; C2-C3-C4-N5 56°; C3-C4-N5-H28 6°; C12-C13-S14-C15 84°; C13-S14-C15-C16 -61°; C7 on C8 equatorial; S14 on C13 axial; C3 on C13 equatorial | 0.177 |
| 4 | C1-C2-C3-C4 60°; C2-C3-C4-N5 -111°; C3-C4-N5-H28 16°; C12-C13-S14-C15 -171°; C13-S14-C15-C16 -108°; C7 on C8 equatorial; S14 on C13 axial; C3 on C13 equatorial; hydrogen bond N21-H···N9 1.94 Å | 0.234 |
| 5 | C1-C2-C3-C4 57°; C2-C3-C4-N5 58°; C3-C4-N5-H28 17°; C12-C13-S14-C15 -34°; C13-S14-C15-C16 -93°; C7 on C8 equatorial; S14 on C13 axial; C3 on C13 equatorial | 0.265 |